Geometry and vibrations, calculated (isolated molecules, Å, at the energy minimum)

**COCC(=O)O[C@@H](C)CC(C)=O, C8H14O4**

Frequencies (harmonic, cm-1): 34, 42, 81, 89, 102, 120, 131, 143, 166, 209, 239, 257, 318, 360, 396, 419, 447, 489, 536, 580, 608, 729, 813, 850, 906, 926, 956, 985, 986, 1027, 1047, 1102, 1143, 1164, 1178, 1183, 1209, 1233, 1246, 1273, 1318, 1322, 1377, 1395, 1400, 1417, 1424, 1464, 1466, 1474, 1487, 1489, 1497, 1498, 1507, 1518, 1767, 1808, 3012, 3016, 3043, 3049, 3053, 3088, 3095, 3103, 3117, 3118, 3134, 3139, 3152, 3165
Zero-point energy: 136.7 kcal/mol
Entropy at 298.15 K (vibrations below 60 cm^-1 counted as 60): 495.2 J/(mol K)
Rotational constants (GHz): 1.259, 0.694, 0.526

26
COCC(=O)O[C@@H](C)CC(C)=O C8H14O4
H -4.287 -0.183 1.524
H 3.436 -0.305 0.791
H -1.478 -0.006 -2.880
C -0.430 0.205 -2.690
C -0.415 0.491 1.070
C -3.257 -0.474 1.342
H 0.144 0.099 -3.611
H 1.910 -1.484 -0.818
C 0.102 -0.739 -1.649
H 2.152 -0.207 -2.033
H 3.131 1.388 1.204
H 3.726 0.965 -0.406
H -3.164 -1.560 1.433
O -2.472 0.177 2.327
H -0.320 1.231 -2.341
H -0.975 -1.244 2.147
C -1.126 -0.162 2.240
O -0.905 1.254 0.282
C 1.655 0.512 -0.086
H -0.635 0.168 3.155
H 1.266 1.471 -0.424
H -2.963 -0.172 0.337
O -0.572 -1.625 -1.169
O 0.867 0.083 1.041
C 3.076 0.649 0.408
C 1.535 -0.533 -1.194

**COCC(=O)O[C@@H](C)CCCl, C7H13ClO3**

Frequencies (harmonic, cm-1): 33, 48, 68, 86, 134, 135, 161, 201, 234, 237, 256, 313, 393, 402, 465, 492, 532, 586, 690, 707, 812, 878, 904, 964, 968, 989, 1035, 1054, 1102, 1136, 1157, 1172, 1186, 1211, 1234, 1275, 1292, 1324, 1335, 1353, 1385, 1404, 1416, 1420, 1472, 1476, 1491, 1491, 1496, 1506, 1513, 1518, 1790, 3002, 3035, 3037, 3045, 3064, 3089, 3098, 3104, 3106, 3124, 3146, 3146, 3164
Zero-point energy: 125.9 kcal/mol
Entropy at 298.15 K (vibrations below 60 cm^-1 counted as 60): 473.7 J/(mol K)
Rotational constants (GHz): 1.036, 0.735, 0.523

24
COCC(=O)O[C@@H](C)CCCl C7H13ClO3
C -1.421 -0.621 -0.077
H -2.778 2.321 0.858
C 0.875 -1.143 0.148
H 0.620 -1.229 1.203
H -3.337 0.267 -0.148
H -1.083 1.793 0.965
H 1.797 -3.068 -0.020
H 2.959 1.641 0.300
H -2.634 -0.089 -1.740
H 1.229 1.628 -0.098
C 2.023 1.109 0.432
Cl 1.626 1.215 2.175
C -1.823 2.284 0.326
H 2.406 -0.310 -1.090
H 2.950 -0.826 0.506
C 0.982 -2.513 -0.484
O -1.728 -1.481 0.708
O -0.173 -0.376 -0.490
O -1.964 1.619 -0.915
H -1.492 3.295 0.110
H 0.060 -3.072 -0.341
C 2.141 -0.327 -0.029
C -2.423 0.307 -0.747
H 1.186 -2.423 -1.550